Reaction energies (computed, gas phase, 298.15 K, from a machine-learned potential, ±0.03 eV)

reaction,reaction enthalpy (eV),Gibbs energy of reaction (eV)
OB(O)C1(N=Nc2ccccc2)CCO1 + nitric acid (O[N+](=O)[O-]) → O=[N+]([O-])c1ccc(N=NC2(B(O)O)CCO2)cc1 + water (O),-1.177,-1.120
COc1ccc2c(OC(C)=O)c[nH]c2c1 + nitric acid (O[N+](=O)[O-]) → COc1ccc2c(OC(C)=O)c([N+](=O)[O-])[nH]c2c1 + water (O),-1.263,-1.184
NCCC1CCC1 + chlorine (ClCl) → NCCC1CC(Cl)C1 + hydrogen chloride (Cl),-1.421,-1.394
COC(=O)CN(C=O)CC=O + hydroxylamine (NO) → COC(=O)CN(C=O)CC=NO + water (O),-0.576,-0.508
COC1CCN(OC(C)=O)C1 + chlorine (ClCl) → COC1CCN(OC(C)=O)C1Cl + hydrogen chloride (Cl),-1.337,-1.306
O=C(O)C=C=CCC(F)(F)F + hydrogen chloride (Cl) → O=C(O)C=C(Cl)CCC(F)(F)F,-1.170,-0.672